## Conformers, calculated (gas phase, atoms numbered as in the SMILES, hydrogens last, from a machine-learned potential, ±0.4 kJ/mol)

### O=CNS(=O)(=O)[C@]1(C#CC(F)(F)F)CO[C@H]1F

conformer: shape | energy above the lowest (kJ/mol)
1: O1-C2-N3-S4 -179°; C2-N3-S4-O5 22°; N3-S4-C7-C8 59° | 0.0
2: O1-C2-N3-S4 180°; C2-N3-S4-O5 -14°; N3-S4-C7-C8 58° | 1.7
3: O1-C2-N3-S4 2°; C2-N3-S4-O5 54°; N3-S4-C7-C8 -44° | 2.8
4: O1-C2-N3-S4 -2°; C2-N3-S4-O5 -60°; N3-S4-C7-C8 44° | 2.9
5: O1-C2-N3-S4 173°; C2-N3-S4-O5 -11°; N3-S4-C7-C8 -179° | 9.4

### O=CNS(=O)(=O)[C@]1(C#CC(F)(F)F)CO[C@@H]1F

1: O1-C2-N3-S4 -178°; C2-N3-S4-O5 15°; N3-S4-C7-C8 -66° | 0.0
2: O1-C2-N3-S4 180°; C2-N3-S4-O5 156°; N3-S4-C7-C8 52° | 3.9
3: O1-C2-N3-S4 172°; C2-N3-S4-O5 -13°; N3-S4-C7-C8 178° | 4.8
4: O1-C2-N3-S4 -3°; C2-N3-S4-O5 -59°; N3-S4-C7-C8 44° | 4.8
5: O1-C2-N3-S4 10°; C2-N3-S4-O5 161°; N3-S4-C7-C8 -175° | 11.1

### CSC[C@H](O)[C@H](O)Oc1ccccc1

1: C1-S2-C3-C4 -93°; S2-C3-C4-O5 -175°; C3-C4-O5-H21 -61°; C3-C4-C6-O7 179°; C4-C6-O7-H23 -40°; hydrogen bond O7-H···O5 2.21 Å | 0.0
2: C1-S2-C3-C4 -85°; S2-C3-C4-O5 66°; C3-C4-O5-H21 -98°; C3-C4-C6-O7 78°; C4-C6-O7-H23 -56°; hydrogen bond O5-H···O7 2.13 Å | 3.0
3: C1-S2-C3-C4 -112°; S2-C3-C4-O5 40°; C3-C4-O5-H21 -42°; C3-C4-C6-O7 173°; C4-C6-O7-H23 -40°; hydrogen bond O7-H···O5 2.13 Å | 4.5
4: C1-S2-C3-C4 102°; S2-C3-C4-O5 44°; C3-C4-O5-H21 -52°; C3-C4-C6-O7 -174°; C4-C6-O7-H23 -45°; hydrogen bond O7-H···O5 2.26 Å | 7.3
5: C1-S2-C3-C4 -59°; S2-C3-C4-O5 -53°; C3-C4-O5-H21 -46°; C3-C4-C6-O7 179°; C4-C6-O7-H23 -41°; hydrogen bond O7-H···O5 2.18 Å | 8.7

### C1CC[C@H]2[C@H](C1)CS[C@H]1CCN[C@H]21

1: C13 on C4 equatorial; C7 on C5 equatorial; C3 on C4 equatorial; C6 on C5 equatorial; C10 on C9 equatorial; N12 on C13 equatorial | 0.0
2: differs in other angles | 25.6

### C1CC[C@H]2[C@H](C1)CS[C@@H]1CCN[C@H]21

1: C13 on C4 equatorial; C7 on C5 equatorial; C3 on C4 equatorial; C6 on C5 equatorial; C10 on C9 axial; N12 on C13 equatorial | 0.0
2: differs in other angles | 8.4
3: differs in other angles | 12.1
4: differs in other angles | 13.1
5: differs in other angles | 27.4

### C1CC[C@H]2[C@H](C1)CS[C@@H]1CCN[C@@H]21

conformer: shape; energy above the lowest (kJ/mol)
1: differs in other angles; 0.0
2: differs in other angles; 2.7
3: differs in other angles; 18.5